## Computed enthalpies of homolysis (isolated molecules, 298.15 K, ±2 kJ/mol)

### NC(=O)CC(=O)c1cccc(C2CC2)c1

bond  radicals formed                                       enthalpy of homolysis (kJ/mol)
C-C   [CH2]C(N)=O + O=[C]c1cccc(C2CC2)c1                    343
C-C   N[C]=O + [CH2]C(=O)c1cccc(C2CC2)c1                    347
C-H   NC(=O)[CH]C(=O)c1cccc(C2CC2)c1 + [H] (hydrogen atom)  383
C-H   NC(=O)CC(=O)c1cccc([C]2CC2)c1 + [H] (hydrogen atom)   411
C-C   NC(=O)C[C]=O + [c]1cccc(C2CC2)c1                      419
C-N   [NH2] (amino radical) + O=[C]CC(=O)c1cccc(C2CC2)c1    425
C-H   NC(=O)CC(=O)c1cccc(C2[CH]C2)c1 + [H] (hydrogen atom)  457
C-H   NC(=O)CC(=O)c1[c]c(C2CC2)ccc1 + [H] (hydrogen atom)   469
C-H   NC(=O)CC(=O)c1c[c]cc(C2CC2)c1 + [H] (hydrogen atom)   471
C-H   NC(=O)CC(=O)c1[c]ccc(C2CC2)c1 + [H] (hydrogen atom)   472
C-H   NC(=O)CC(=O)c1cc[c]c(C2CC2)c1 + [H] (hydrogen atom)   472
C-C   NC(=O)CC(=O)c1c[c]ccc1 + [CH]1CC1                     475
N-H   [NH]C(=O)CC(=O)c1cccc(C2CC2)c1 + [H] (hydrogen atom)  479

### COC(O)([SiH3])CC#N

bond  radicals formed                               enthalpy of homolysis (kJ/mol)
C-O   [CH3] (methyl radical) + N#CCC([O])(O)[SiH3]  303
C-C   CO[C](O)[SiH3] + [CH2]C#N                     317
C-Si  CO[C](O)CC#N + [SiH3]                         318
C-O   C[O] (methoxy radical) + N#CC[C](O)[SiH3]     341
C-O   CO[C]([SiH3])CC#N + [OH] (hydroxyl radical)   380
Si-H  COC(O)([SiH2])CC#N + [H] (hydrogen atom)      389
C-H   COC(O)([SiH3])[CH]C#N + [H] (hydrogen atom)   391
O-H   COC([O])([SiH3])CC#N + [H] (hydrogen atom)    396
C-H   [CH2]OC(O)([SiH3])CC#N + [H] (hydrogen atom)  404
C-C   [CH2]C(O)([SiH3])OC + [C]#N                   500

### O=C(O)N1CCOC(F)C1

bond  radicals formed                             enthalpy of homolysis (kJ/mol)
C-H   O=C(O)N1[CH]C(F)OCC1 + [H] (hydrogen atom)  391
C-H   O=C(O)N1[CH]COC(F)C1 + [H] (hydrogen atom)  397
C-N   O=[C]O + FC1C[N]CCO1                        405
C-H   O=C(O)N1C[CH]OC(F)C1 + [H] (hydrogen atom)  413
C-H   O=C(O)N1CCO[C](F)C1 + [H] (hydrogen atom)   417
C-O   O=[C]N1CCOC(F)C1 + [OH] (hydroxyl radical)  454
O-H   [O]C(=O)N1CCOC(F)C1 + [H] (hydrogen atom)   456
C-F   O=C(O)N1C[CH]OCC1 + [F] (fluorine atom)     493